# Geometry, calculated (isolated molecules, Å, at the energy minimum)

## CC(=O)/C(C)=C\c1ccc([N+](=O)[O-])cc1, C11H11NO3

26
C11H11NO3
C -1.390 2.041 -0.720
C -0.769 1.299 -1.873
O -0.151 1.864 -2.751
C -1.040 -0.177 -1.978
C -1.784 -0.572 -3.218
C -0.637 -1.072 -1.064
C 0.174 -0.805 0.131
C -0.072 -1.538 1.299
C 0.659 -1.310 2.454
C 1.656 -0.346 2.425
N 2.437 -0.098 3.642
O 3.316 0.748 3.588
O 2.156 -0.751 4.637
C 1.949 0.379 1.281
C 1.206 0.140 0.134
H -2.468 2.076 -0.886
H -1.223 1.524 0.222
H -1.000 3.054 -0.679
H -2.754 -0.074 -3.268
H -1.218 -0.262 -4.096
H -1.941 -1.648 -3.254
H -0.921 -2.108 -1.215
H -0.854 -2.284 1.302
H 0.472 -1.858 3.363
H 2.748 1.103 1.296
H 1.448 0.675 -0.773

Rotational constants (GHz): 1.494, 0.289, 0.261

## CC(=O)C/C=C\C(=O)CBr, C7H9BrO2

19
C7H9BrO2
C -2.193 0.011 2.747
C -0.826 0.409 2.258
O -0.050 1.025 2.953
C -0.488 -0.012 0.840
C 0.847 0.475 0.386
C 1.386 0.292 -0.828
C 0.733 -0.459 -1.915
O -0.345 -1.013 -1.803
C 1.488 -0.555 -3.224
Br 1.674 1.217 -3.999
H -2.955 0.501 2.141
H -2.335 -1.064 2.634
H -2.311 0.297 3.787
H -0.549 -1.102 0.779
H -1.281 0.327 0.169
H 1.411 1.030 1.125
H 2.359 0.713 -1.043
H 0.935 -1.162 -3.929
H 2.497 -0.929 -3.079

Rotational constants (GHz): 2.640, 0.294, 0.280

## O=C[C@@H]1CCSC[C@H]2OCC[C@H]12, C9H14O2S

26
C9H14O2S
O -1.756 0.611 2.040
C -1.447 -0.485 1.641
C -1.089 -0.813 0.202
C -0.444 -2.199 0.087
C 1.077 -2.241 0.216
S 1.784 -1.192 1.510
C 2.033 0.316 0.546
C 0.744 1.055 0.272
O 1.050 2.181 -0.545
C -0.119 2.549 -1.288
C -1.170 1.471 -1.015
C -0.320 0.299 -0.524
H -1.473 -1.355 2.324
H -2.073 -0.894 -0.279
H -0.887 -2.848 0.846
H -0.707 -2.635 -0.879
H 1.557 -1.951 -0.719
H 1.398 -3.258 0.435
H 2.534 0.062 -0.390
H 2.704 0.946 1.129
H 0.316 1.390 1.220
H -0.451 3.539 -0.974
H 0.158 2.592 -2.341
H -1.752 1.225 -1.901
H -1.849 1.781 -0.223
H 0.181 -0.146 -1.391

Rotational constants (GHz): 1.124, 0.760, 0.608

## OB(O)c1ocnc1S[C@@H]1C[C@H]2CCCC[C@@H]2CCS1, C13H20BNO3S2

40
C13H20BNO3S2
O 1.607 6.210 -1.593
B 1.642 4.854 -1.603
O 1.575 4.172 -2.774
C 1.755 4.109 -0.239
O 1.704 4.804 0.949
C 1.757 3.862 1.904
N 1.853 2.645 1.480
C 1.856 2.793 0.099
S 2.031 1.440 -0.990
C 0.534 0.499 -0.561
C 0.636 -0.876 -1.227
C -0.029 -2.019 -0.447
C 0.932 -2.629 0.576
C 0.335 -3.869 1.232
C -1.018 -3.564 1.863
C -1.961 -2.910 0.860
C -1.345 -1.650 0.250
C -2.341 -0.902 -0.646
C -2.299 0.609 -0.451
S -0.874 1.476 -1.153
H 1.529 6.565 -2.481
H 1.578 3.215 -2.651
H 1.720 4.199 2.925
H 0.520 0.431 0.528
H 1.691 -1.134 -1.357
H 0.207 -0.789 -2.225
H -0.264 -2.801 -1.180
H 1.875 -2.882 0.087
H 1.165 -1.880 1.341
H 0.209 -4.644 0.470
H 1.021 -4.268 1.980
H -1.464 -4.476 2.263
H -0.875 -2.884 2.707
H -2.905 -2.652 1.347
H -2.201 -3.615 0.057
H -1.099 -0.989 1.092
H -3.354 -1.229 -0.393
H -2.186 -1.151 -1.698
H -2.374 0.845 0.612
H -3.143 1.085 -0.952

Rotational constants (GHz): 0.604, 0.149, 0.141

## OB(O)c1ocnc1S[C@@H]1C[C@H]2CCCC[C@H]2CCS1, C13H20BNO3S2

40
C13H20BNO3S2
O 1.718 4.333 2.426
B 2.390 4.648 1.291
O 3.465 5.473 1.333
C 1.957 4.070 -0.090
O 2.716 4.293 -1.217
C 2.105 3.599 -2.190
N 1.033 2.971 -1.835
C 0.925 3.271 -0.483
S -0.402 2.712 0.500
C -0.171 0.913 0.328
C -1.393 0.244 0.953
C -1.653 -1.207 0.538
C -2.281 -1.304 -0.854
C -2.734 -2.730 -1.157
C -1.599 -3.731 -0.968
C -0.985 -3.600 0.423
C -0.465 -2.180 0.682
C 0.722 -1.878 -0.248
C 1.855 -1.077 0.376
S 1.372 0.483 1.175
H 0.993 3.716 2.272
H 3.655 5.757 2.229
H 2.553 3.631 -3.167
H -0.085 0.722 -0.741
H -1.277 0.304 2.036
H -2.283 0.823 0.686
H -2.415 -1.569 1.238
H -3.134 -0.624 -0.908
H -1.577 -0.970 -1.621
H -3.132 -2.793 -2.171
H -3.551 -2.989 -0.478
H -0.831 -3.558 -1.727
H -1.964 -4.747 -1.121
H -1.744 -3.845 1.172
H -0.170 -4.316 0.548
H -0.105 -2.127 1.714
H 1.161 -2.822 -0.582
H 0.389 -1.379 -1.158
H 2.613 -0.862 -0.376
H 2.326 -1.654 1.172

Rotational constants (GHz): 0.659, 0.145, 0.142

## COC(=O)/C(C[Si](C)(C)C)=N\O, C7H15NO3Si

27
C7H15NO3Si
C -0.957 -0.463 3.840
O -0.202 0.354 2.933
C 0.151 -0.262 1.807
O -0.161 -1.387 1.510
C 0.953 0.635 0.907
C 0.275 1.295 -0.241
Si -0.250 0.123 -1.647
C -0.419 1.190 -3.171
C 1.078 -1.161 -1.874
C -1.894 -0.669 -1.266
N 2.215 0.769 1.058
O 2.670 0.017 2.156
H -1.151 0.165 4.701
H -1.886 -0.782 3.375
H -0.376 -1.337 4.122
H 0.972 2.021 -0.663
H -0.604 1.843 0.111
H 0.532 1.652 -3.442
H -0.757 0.597 -4.023
H -1.147 1.988 -3.015
H 1.166 -1.776 -0.977
H 0.848 -1.817 -2.715
H 2.048 -0.697 -2.062
H -2.663 0.086 -1.089
H -2.222 -1.282 -2.108
H -1.830 -1.309 -0.387
H 3.610 0.208 2.159

Rotational constants (GHz): 1.216, 0.518, 0.439